Calculated positions (Å), relaxed molecules. Atoms in the order of the SMILES, hydrogens last

atom  x (Å)   y (Å)   z (Å)
C1    2.656   -0.226  0.805
S2    1.067   -0.980  0.461
O3    1.075   -1.256  -1.005
C4    0.115   0.520   0.708
C5    -0.245  1.341   -0.486
C6    -1.335  0.664   0.305
C7    -2.244  -0.404  -0.241
N8    -1.763  -1.243  -1.186
O9    -3.396  -0.446  0.157
H10   2.787   0.626   0.142
H11   3.407   -0.985  0.605
H12   2.696   0.072   1.851
H13   0.393   1.012   1.631
H14   0.003   0.896   -1.440
H15   -0.158  2.415   -0.424
H16   -1.900  1.295   0.975
H17   -2.385  -1.977  -1.473
H18   -0.775  -1.325  -1.384

Bonds of each atom but hydrogen, with their lengths:
C1: S2 1.792, H10 1.087, H11 1.086, H12 1.088
S2: C1 1.792, O3 1.492, C4 1.794
O3: S2 1.492
C4: S2 1.794, C5 1.493, C6 1.512, H13 1.082
C5: C4 1.493, C6 1.507, H14 1.082, H15 1.079
C6: C4 1.512, C5 1.507, C7 1.505, H16 1.080
C7: C6 1.505, N8 1.352, O9 1.220
N8: C7 1.352, H17 1.004, H18 1.011
O9: C7 1.220

Double bonds: S2=O3, C7=O9

SMILES: C[S@](=O)[C@H]1C[C@H]1C(N)=O

atom  x (Å)   y (Å)   z (Å)
C1    -2.200  3.113   -0.050
O2    -0.872  2.676   0.108
C3    -0.675  2.062   1.364
C4    0.766   1.611   1.467
C5    1.191   0.660   0.354
C6    0.393   -0.636  0.322
C7    0.900   -1.588  -0.743
C8    0.125   -2.885  -0.829
C9    0.619   -3.893  -1.836
O10   -0.836  -3.105  -0.127
H11   -2.278  3.577   -1.028
H12   -2.901  2.274   0.009
H13   -2.469  3.846   0.718
H14   -0.908  2.773   2.166
H15   -1.362  1.213   1.471
H16   1.406   2.496   1.455
H17   0.900   1.129   2.439
H18   1.094   1.171   -0.606
H19   2.251   0.426   0.481
H20   -0.661  -0.431  0.133
H21   0.436   -1.129  1.296
H22   1.954   -1.837  -0.580
H23   0.866   -1.117  -1.732
H24   0.703   -3.434  -2.822
H25   -0.057  -4.740  -1.875
H26   1.617   -4.233  -1.555

Bonds of each atom but hydrogen, with their lengths:
C1: O2 1.407, H11 1.085, H12 1.095, H13 1.095
O2: C1 1.407, C3 1.412
C3: O2 1.412, C4 1.513, H14 1.097, H15 1.097
C4: C3 1.513, C5 1.524, H16 1.092, H17 1.093
C5: C4 1.524, C6 1.522, H18 1.092, H19 1.093
C6: C5 1.522, C7 1.516, H20 1.090, H21 1.093
C7: C6 1.516, C8 1.513, H22 1.095, H23 1.096
C8: C7 1.513, C9 1.508, O10 1.210
C9: C8 1.508, H24 1.091, H25 1.084, H26 1.091
O10: C8 1.210

Double bond: C8=O10

SMILES: COCCCCCC(C)=O